Relaxed molecules: calculated positions (Å); atoms in the order of the SMILES, hydrogens last

O=C(Cc1ccncc1)/N=C\CF

N10=C11 Z: C2 and C12 on the same side

Positions:
O1 2.829 0.222 -0.282
C2 1.948 -0.581 -0.088
C3 1.287 -0.792 1.260
C4 -0.086 -0.172 1.230
C5 -1.214 -0.909 0.884
C6 -2.445 -0.265 0.813
N7 -2.619 1.035 1.059
C8 -1.531 1.734 1.392
C9 -0.259 1.186 1.488
N10 1.472 -1.448 -1.090
C11 0.857 -0.972 -2.092
C12 0.536 0.476 -2.332
F13 -0.478 0.549 -3.266
H14 1.215 -1.860 1.459
H15 1.911 -0.316 2.012
H16 -1.140 -1.967 0.672
H17 -3.333 -0.822 0.546
H18 -1.686 2.786 1.592
H19 0.585 1.807 1.758
H20 0.532 -1.656 -2.872
H21 1.410 0.993 -2.727
H22 0.208 0.971 -1.418

FCC/C=C/c1cccs1

C4=C5 E: C3 and C6 on opposite sides

Positions:
F1 -1.964 2.268 3.557
C2 -1.033 1.553 2.816
C3 -1.344 1.685 1.339
C4 -0.297 1.008 0.514
C5 -0.530 -0.061 -0.258
C6 0.455 -0.760 -1.065
C7 0.218 -1.824 -1.900
C8 1.388 -2.293 -2.555
C9 2.497 -1.580 -2.205
S10 2.128 -0.340 -1.082
H11 -1.080 0.513 3.137
H12 -0.047 1.955 3.049
H13 -2.324 1.253 1.138
H14 -1.390 2.749 1.097
H15 0.708 1.415 0.569
H16 -1.536 -0.461 -0.318
H17 -0.766 -2.247 -2.037
H18 1.405 -3.117 -3.252
H19 3.509 -1.715 -2.544

O=[N+]([O-])c1ccc(CC(=S)OCC(F)(F)F)cc1

Positions:
O1 -4.839 -0.086 1.807
N2 -4.295 -0.078 0.712
O3 -4.828 -0.413 -0.335
C4 -2.895 0.365 0.652
C5 -2.259 0.402 -0.578
C6 -0.937 0.820 -0.626
C7 -0.268 1.196 0.539
C8 1.184 1.608 0.495
C9 2.057 0.382 0.558
S10 2.816 -0.161 1.888
O11 2.069 -0.216 -0.639
C12 2.757 -1.451 -0.746
C13 2.561 -1.921 -2.167
F14 1.272 -2.077 -2.465
F15 3.081 -1.071 -3.050
F16 3.167 -3.101 -2.322
C17 -0.937 1.143 1.762
C18 -2.259 0.728 1.828
H19 -2.795 0.106 -1.466
H20 -0.419 0.849 -1.574
H21 1.396 2.137 -0.433
H22 1.425 2.246 1.339
H23 3.818 -1.325 -0.546
H24 2.342 -2.187 -0.060
H25 -0.418 1.423 2.668
H26 -2.796 0.681 2.763

O=CCC(=O)/C=C(/O)Oc1ccccc1

C6=C7 Z: C4 and O9 on the same side

Positions:
O1 -2.345 -0.398 -0.812
C2 -2.599 -0.160 0.342
C3 -2.551 1.204 0.976
C4 -2.224 2.329 0.014
O5 -3.114 3.098 -0.310
C6 -0.880 2.509 -0.523
C7 0.200 1.743 -0.309
O8 1.356 2.016 -0.934
O9 0.226 0.721 0.582
C10 0.933 -0.425 0.219
C11 0.737 -1.020 -1.020
C12 1.438 -2.184 -1.313
C13 2.308 -2.740 -0.380
C14 2.482 -2.131 0.857
C15 1.796 -0.960 1.164
H16 -2.904 -0.972 1.025
H17 -1.840 1.155 1.803
H18 -3.538 1.410 1.395
H19 -0.755 3.350 -1.188
H20 2.027 1.374 -0.678
H21 0.035 -0.590 -1.720
H22 1.294 -2.660 -2.273
H23 2.847 -3.645 -0.617
H24 3.158 -2.559 1.584
H25 1.915 -0.464 2.116